## Computed electron affinities of radicals (isolated molecules, 298.15 K, ±0.5 kcal/mol)

radical               anion                  electron affinity (kcal/mol)
CCC=C[CH]S(C)(=O)=O   CCC=C[CH-]S(C)(=O)=O   45.0
[CH2]S(=O)(=O)CC=CCC  [CH2-]S(=O)(=O)CC=CCC  52.1